## Enthalpies of isomers, computed (isolated molecules, 298.15 K, machine-learned potential, ±1 kJ/mol)

### C9H8O3

{"isomer": "O=C(O)/C=C/c1cccc(O)c1", "delta_h_relative_to_the_lowest_isomer_listed_kj_per_mol": 0}
{"isomer": "O=C(O)/C=C\\c1cccc(O)c1", "delta_h_relative_to_the_lowest_isomer_listed_kj_per_mol": 18}

### C12H13NO2

{"isomer": "NC(=O)CC(=O)/C=C\\Cc1ccccc1", "delta_h_relative_to_the_lowest_isomer_listed_kj_per_mol": 10}
{"isomer": "NC(=O)CC(=O)/C=C/Cc1ccccc1", "delta_h_relative_to_the_lowest_isomer_listed_kj_per_mol": 0}